Computed positions (Å), a relaxed molecule. Atoms in the order of the SMILES, hydrogens last

**CC(C)(C)/C(COc1ccccc1)=N/O**

atom x y z
C1 -0.46 1.81 -2.72
C2 0.18 0.76 -1.81
C3 1.18 -0.06 -2.63
C4 0.92 1.49 -0.68
C5 -0.88 -0.16 -1.22
C6 -0.50 -1.53 -0.71
O7 0.63 -1.52 0.16
C8 0.43 -1.09 1.44
C9 -0.79 -0.63 1.93
C10 -0.86 -0.21 3.26
C11 0.26 -0.24 4.09
C12 1.47 -0.71 3.58
C13 1.56 -1.13 2.26
N14 -2.09 0.26 -1.25
O15 -3.00 -0.64 -0.68
H16 0.32 2.43 -3.15
H17 -1.02 1.34 -3.53
H18 -1.15 2.45 -2.16
H19 1.71 -0.78 -2.01
H20 0.68 -0.59 -3.44
H21 1.92 0.61 -3.07
H22 1.63 2.20 -1.12
H23 1.48 0.80 -0.05
H24 0.23 2.04 -0.06
H25 -1.35 -2.01 -0.23
H26 -0.19 -2.14 -1.55
H27 -1.67 -0.58 1.31
H28 -1.80 0.16 3.64
H29 0.19 0.09 5.11
H30 2.34 -0.74 4.21
H31 2.49 -1.50 1.85
H32 -3.83 -0.17 -0.78

Double bond: C5=N14
Aromatic bonds: C8:C9, C8:C13, C9:C10, C10:C11, C11:C12, C12:C13